**Effects of one substituent, calculated (gas phase, 298.15 K, ±2 kJ/mol)**

Bond dissociation enthalpy:

substituent: molecule; product; bond dissociation enthalpy (kJ/mol)
carbamoyl: NC(=O)c1ccc(Cl)s1; NC(=O)c1[c]cc(Cl)s1 + [H]; 479
tert-butyl: CC(C)(C)c1ccc(Cl)s1; CC(C)(C)c1[c]cc(Cl)s1 + [H]; 480
aminomethyl: NCc1ccc(Cl)s1; NCc1[c]cc(Cl)s1 + [H]; 481
isopropyl: CC(C)c1ccc(Cl)s1; CC(C)c1[c]cc(Cl)s1 + [H]; 482
acetyl: CC(=O)c1ccc(Cl)s1; CC(=O)c1[c]cc(Cl)s1 + [H]; 482
methyl: Cc1ccc(Cl)s1; Cc1[c]cc(Cl)s1 + [H]; 482
vinyl: C=Cc1ccc(Cl)s1; C=Cc1[c]cc(Cl)s1 + [H]; 484
dimethylamino: CN(C)c1ccc(Cl)s1; CN(C)c1[c]cc(Cl)s1 + [H]; 484
acetamido: CC(=O)Nc1ccc(Cl)s1; CC(=O)Nc1[c]cc(Cl)s1 + [H]; 485
carboxy: O=C(O)c1ccc(Cl)s1; O=C(O)c1[c]cc(Cl)s1 + [H]; 488
bromo: Clc1ccc(Br)s1; Clc1c[c]c(Br)s1 + [H]; 489
chloro: Clc1ccc(Cl)s1; Clc1[c]cc(Cl)s1 + [H]; 490

vinyl: C=CCOC(=O)c1cccc(OC(C)=O)c1; [CH2]C=C + CC(=O)Oc1cccc(C([O])=O)c1; 311
acetyl: CC(=O)COC(=O)c1cccc(OC(C)=O)c1; [CH2]C(C)=O + CC(=O)Oc1cccc(C([O])=O)c1; 344
carboxy: CC(=O)Oc1cccc(C(=O)OCC(=O)O)c1; CC(=O)Oc1cccc(C([O])=O)c1 + [CH2]C(=O)O; 347
carbamoyl: CC(=O)Oc1cccc(C(=O)OCC(N)=O)c1; CC(=O)Oc1cccc(C([O])=O)c1 + [CH2]C(N)=O; 358
H: COC(=O)c1cccc(OC(C)=O)c1; [CH3] + CC(=O)Oc1cccc(C([O])=O)c1; 368
methylsulfonyl: CC(=O)Oc1cccc(C(=O)OCS(C)(=O)=O)c1; CC(=O)Oc1cccc(C([O])=O)c1 + [CH2]S(C)(=O)=O; 368
amino: CC(=O)Oc1cccc(C(=O)OCN)c1; CC(=O)Oc1cccc(C([O])=O)c1 + [CH2]N; 373
methoxy: COCOC(=O)c1cccc(OC(C)=O)c1; [CH2]OC + CC(=O)Oc1cccc(C([O])=O)c1; 376
methyl: CCOC(=O)c1cccc(OC(C)=O)c1; [CH2]C + CC(=O)Oc1cccc(C([O])=O)c1; 376
isopropyl: CC(=O)Oc1cccc(C(=O)OCC(C)C)c1; CC(=O)Oc1cccc(C([O])=O)c1 + [CH2]C(C)C; 379
hydroxymethyl: CC(=O)Oc1cccc(C(=O)OCCO)c1; CC(=O)Oc1cccc(C([O])=O)c1 + [CH2]CO; 380
fluoro: CC(=O)Oc1cccc(C(=O)OCF)c1; CC(=O)Oc1cccc(C([O])=O)c1 + [CH2]F; 393

Deprotonation enthalpy:

substituent: molecule; product; deprotonation enthalpy (kJ/mol)
cyano: N#CCC(O)CC(=O)OO; N#CCC(O)[CH-]C(=O)OO; 1433
carbamoyl: NC(=O)CC(O)CC(=O)OO; NC(=O)CC(O)[CH-]C(=O)OO; 1442
chloro: O=C(CC(O)CCl)OO; O=C([CH-]C(O)CCl)OO; 1450
fluoro: O=C(CC(O)CF)OO; O=C([CH-]C(O)CF)OO; 1455
ethynyl: C#CCC(O)CC(=O)OO; C#CCC(O)[CH-]C(=O)OO; 1461
methylthio: CSCC(O)CC(=O)OO; CSCC(O)[CH-]C(=O)OO; 1467
cyclopropyl: O=C(CC(O)CC1CC1)OO; O=C([CH-]C(O)CC1CC1)OO; 1472
H: CC(O)CC(=O)OO; CC(O)[CH-]C(=O)OO; 1475